# Conformers of O/N=C\c1cccc(/C(COc2ncncn2)=N\O)c1 (computed, gas phase, atoms numbered as in the SMILES, hydrogens last, ±0.1 kcal/mol)

conformer: shape, energy above the lowest (kcal/mol)
- 1: H21-O1-N2-C3 -180°; N2-C3-C4-C5 179°; C7-C8-C9-C10 -137°; C8-C9-C10-O11 60°; C9-C10-O11-C12 -174°, 0.00
- 2: H21-O1-N2-C3 -179°; N2-C3-C4-C5 174°; C7-C8-C9-C10 -127°; C8-C9-C10-O11 -156°; C9-C10-O11-C12 69°, 0.38
- 3: H21-O1-N2-C3 -180°; N2-C3-C4-C5 -179°; C7-C8-C9-C10 53°; C8-C9-C10-O11 -72°; C9-C10-O11-C12 177°, 0.42
- 4: H21-O1-N2-C3 179°; N2-C3-C4-C5 -174°; C7-C8-C9-C10 43°; C8-C9-C10-O11 30°; C9-C10-O11-C12 65°, 0.56
- 5: H21-O1-N2-C3 180°; N2-C3-C4-C5 -3°; C7-C8-C9-C10 54°; C8-C9-C10-O11 -161°; C9-C10-O11-C12 71°, 0.62